**Enthalpies of isomers (computed, gas phase, 298.15 K)**

C5H10ClNO (±1.5 kJ/mol)

{"isomer": "OCC/C=N/CCCl", "relative_enthalpy_kj_per_mol": 0}
{"isomer": "OCCC/N=C/CCl", "relative_enthalpy_kj_per_mol": 12}
{"isomer": "COCC/N=C/CCl", "relative_enthalpy_kj_per_mol": 59}

C4H5NO4 (±1.7 kJ/mol)

{"isomer": "NC(=O)C(=O)CC(=O)O", "relative_enthalpy_kj_per_mol": 0}
{"isomer": "NC(=O)CC(=O)C(=O)O", "relative_enthalpy_kj_per_mol": 16}
{"isomer": "CC(=O)O/N=C/C(=O)O", "relative_enthalpy_kj_per_mol": 192}
{"isomer": "O=C(/C=C\\O)C[N+](=O)[O-]", "relative_enthalpy_kj_per_mol": 388}
{"isomer": "CC(=O)O/C=C/[N+](=O)[O-]", "relative_enthalpy_kj_per_mol": 390}
{"isomer": "O=CCC(=O)C[N+](=O)[O-]", "relative_enthalpy_kj_per_mol": 407}
{"isomer": "C=COC(=O)C[N+](=O)[O-]", "relative_enthalpy_kj_per_mol": 412}
{"isomer": "CC(=O)[C@@H]1O[C@H]1[N+](=O)[O-]", "relative_enthalpy_kj_per_mol": 490}

C11H18BN3O4 (±1.2 kJ/mol)

{"isomer": "N#C[C@@H]1CC[C@H]2CCN[C@@H](/C(=N/O)B(O)O)[C@@]21CO", "relative_enthalpy_kj_per_mol": 0}
{"isomer": "N#C[C@@H]1CC[C@@H]2CCN[C@@H](/C(=N\\O)B(O)O)[C@@]21CO", "relative_enthalpy_kj_per_mol": 16}
{"isomer": "N#C[C@@H]1CC[C@@H]2CCN[C@H](/C(=N/O)B(O)O)[C@@]21CO", "relative_enthalpy_kj_per_mol": 19}
{"isomer": "N#C[C@@H]1CC[C@@H]2CCN[C@@H](/C(=N\\O)B(O)O)[C@]21CO", "relative_enthalpy_kj_per_mol": 28}

C7H13NO2 (±0.8 kJ/mol)

{"isomer": "COC(=O)C/C=C/CCN", "relative_enthalpy_kj_per_mol": 0}
{"isomer": "COC(=O)C/C=C\\CCN", "relative_enthalpy_kj_per_mol": 4}